## Conformers (computed, gas phase, atoms numbered as in the SMILES, hydrogens last, ±0.004 eV)

### CC(C)[C@H]1Oc2[nH]ncc2S1

| conformer | shape | energy above the lowest (eV) |
| --- | --- | --- |
| 1 | C1-C2-C4-O5 -179° | 0.000 |
| 2 | C1-C2-C4-O5 -58° | 0.012 |
| 3 | C1-C2-C4-O5 64° | 0.026 |

### C=C[C@H](SC)S/C=C\CCl

| conformer | shape | energy above the lowest (eV) |
| --- | --- | --- |
| 1 | C1-C2-C3-S4 14°; C2-C3-S4-C5 -179°; C2-C3-S6-C7 69°; C3-S6-C7-C8 146°; C7-C8-C9-Cl10 -120° | 0.000 |
| 2 | C1-C2-C3-S4 -126°; C2-C3-S4-C5 169°; C2-C3-S6-C7 -70°; C3-S6-C7-C8 -148°; C7-C8-C9-Cl10 128° | 0.013 |
| 3 | C1-C2-C3-S4 -113°; C2-C3-S4-C5 72°; C2-C3-S6-C7 -170°; C3-S6-C7-C8 149°; C7-C8-C9-Cl10 -126° | 0.024 |
| 4 | C1-C2-C3-S4 -125°; C2-C3-S4-C5 171°; C2-C3-S6-C7 -69°; C3-S6-C7-C8 147°; C7-C8-C9-Cl10 -127° | 0.037 |
| 5 | C1-C2-C3-S4 -114°; C2-C3-S4-C5 70°; C2-C3-S6-C7 -174°; C3-S6-C7-C8 -177°; C7-C8-C9-Cl10 120° | 0.049 |